# Acidities, computed (isolated molecules, 298.15 K, ±0.5 kcal/mol)

## CC(=O)C(C)CC(=O)O

{"ion_formed": "CC(=O)C(C)CC(=O)[O-]", "atom": "O", "deprotonation_enthalpy_kcal_per_mol": 340.4}
{"ion_formed": "CC(=O)C(C)[CH-]C(=O)O", "atom": "C", "deprotonation_enthalpy_kcal_per_mol": 358.4}

## CC(C)CC(=O)CO

{"ion_formed": "CC(C)[CH-]C(=O)CO", "atom": "C", "deprotonation_enthalpy_kcal_per_mol": 357.0}
{"ion_formed": "CC(C)CC(=O)[CH-]O", "atom": "C", "deprotonation_enthalpy_kcal_per_mol": 360.3}
{"ion_formed": "CC(C)CC(=O)C[O-]", "atom": "O", "deprotonation_enthalpy_kcal_per_mol": 367.3}

## CC(=O)CC(C)(C)Cl

{"ion_formed": "[CH2-]C(=O)CC(C)(C)Cl", "atom": "C", "deprotonation_enthalpy_kcal_per_mol": 358.9}